# Reaction thermochemistry, computed (gas phase, 298.15 K, ±3 kJ/mol)

reaction	type	ΔH (kJ/mol)	ΔG (kJ/mol)	log10 K
C#CCC(C)OC(=O)CS(C)=O + ClCl → C#CCC(C)OC(=O)CS(=O)CCl + Cl	chlorination of a saturated carbon	-97.8	-95.4	16.7
C#CCC(C)OC(=O)CS(C)=O + C → C#CCC(C)OC=O + CCS(C)=O	exchange of groups with methane	32.4	20.6	-3.6
C#CCC(C)OC(=O)CS(C)=O + C → C#CCC + CCOC(=O)CS(C)=O	exchange of groups with methane	27.9	17.0	-3.0
C#CCC(C)OC(=O)CS(C)=O + O → C#CCC(C)O + CS(=O)CC(=O)O	hydrolysis of the C(=O)-O bond	6.7	1.3	-0.2
C#CCC(C)OC(=O)CS(C)=O + ClCl → C#CCC(C)OC(=O)C(Cl)S(C)=O + Cl	chlorination of a saturated carbon	-96.6	-94.3	16.5
C#CCC(C)OC(=O)CS(C)=O + [H][H] → C=CCC(C)OC(=O)CS(C)=O	hydrogenation of the C#C bond to C=C	-166.4	-130.4	22.8